## Computed conformers of CC(=O)[C@H](CN)C(C)(C)[C@H]1CC[C@@H](C(F)F)N1 (gas phase, atoms numbered as in the SMILES, hydrogens last, ±0.1 kcal/mol)

conformer: shape | energy above the lowest (kcal/mol)
1: C1-C2-C4-C5 37°; C2-C4-C5-N6 57°; C4-C5-N6-H24 63°; C2-C4-C7-C8 69°; C4-C7-C10-C11 -173°; hydrogen bond N17-H···O3 2.26 Å | 0.00
2: C1-C2-C4-C5 -125°; C2-C4-C5-N6 66°; C4-C5-N6-H24 77°; C2-C4-C7-C8 -167°; C4-C7-C10-C11 166°; hydrogen bond N17-H···O3 2.06 Å | 0.96
3: C1-C2-C4-C5 -103°; C2-C4-C5-N6 65°; C4-C5-N6-H24 74°; C2-C4-C7-C8 78°; C4-C7-C10-C11 -169° | 1.26
4: C1-C2-C4-C5 -111°; C2-C4-C5-N6 54°; C4-C5-N6-H24 163°; C2-C4-C7-C8 -180°; C4-C7-C10-C11 -61° | 1.45
5: C1-C2-C4-C5 -120°; C2-C4-C5-N6 64°; C4-C5-N6-H24 78°; C2-C4-C7-C8 74°; C4-C7-C10-C11 76° | 2.25